Bonds broken and formed (calculated, gas phase, 298.15 K, bond dissociation enthalpies in kJ/mol, ±2 kJ/mol)

O=C(O)OCBr + S → O=C(O)OCS + Br
Broken: C-Br in O=C(O)OCBr 284.9, S-H in S 380.5
Formed: C-S in O=C(O)OCS 313.8, Br-H in Br 364.7
ΔH = 665.4 - 678.5 = -13.1 kJ/mol

Oc1ccncc1F + CCl → C + Oc1cc(Cl)ncc1F
Broken: H-C in Oc1ccncc1F 453.6, C-Cl in CCl 349.7
Formed: H-C in C 438.0, C-Cl in Oc1cc(Cl)ncc1F 388.8
ΔH = 803.3 - 826.8 = -23.5 kJ/mol

CN1CCN(N)CC1 + O → NO + CN1CCNCC1
Broken: N-N in CN1CCN(N)CC1 269.2, O-H in O 496.4
Formed: N-O in NO 265.9, N-H in CN1CCNCC1 398.4
ΔH = 765.6 - 664.3 = 101.3 kJ/mol

COOCC=CCF + N → CN + OOCC=CCF
Broken: C-O in COOCC=CCF 282.2, N-H in N 448.6
Formed: C-N in CN 352.4, O-H in OOCC=CCF 360.3
ΔH = 730.8 - 712.7 = 18.1 kJ/mol